Calculated bond strengths of COC(=O)CS(=O)(=O)NCF (isolated molecules, 298.15 K, machine-learned potential, ±0.5 kcal/mol):

bond: radicals formed; bond dissociation enthalpy (kcal/mol)
- C-S: [CH2]C(=O)OC + O=[S](=O)NCF; 70.7
- N-S: COC(=O)C[S](=O)=O + [NH]CF; 78.1
- C-O: [CH3] (methyl radical) + [O]C(=O)CS(=O)(=O)NCF; 91.3
- C-C: CO[C]=O + [CH2]S(=O)(=O)NCF; 94.5
- C-N: COC(=O)CS([NH])(=O)=O + [CH2]F; 98.4
- C-H: COC(=O)[CH]S(=O)(=O)NCF + [H] (hydrogen atom); 99.4
- C-H: [CH2]OC(=O)CS(=O)(=O)NCF + [H] (hydrogen atom); 100.5
- C-H: COC(=O)CS(=O)(=O)N[CH]F + [H] (hydrogen atom); 101.3
- C-O: C[O] (methoxy radical) + O=[C]CS(=O)(=O)NCF; 101.9
- N-H: COC(=O)CS(=O)(=O)[N]CF + [H] (hydrogen atom); 109.2
- C-F: [CH2]NS(=O)(=O)CC(=O)OC + [F] (fluorine atom); 112.7